**Calculated bonds broken and formed (gas phase, 298.15 K, bond dissociation enthalpies in kJ/mol, from a machine-learned potential, ±2 kJ/mol)**

CC(=O)c1ccc(C(=O)O)c([N+](=O)[O-])c1 + Cl (hydrogen chloride) -> O=C(O)Cl + CC(=O)c1cccc([N+](=O)[O-])c1; broken C-C in CC(=O)c1ccc(C(=O)O)c([N+](=O)[O-])c1 424.4, Cl-H in Cl (hydrogen chloride) 431.1; formed C-Cl in O=C(O)Cl 352.0, C-H in CC(=O)c1cccc([N+](=O)[O-])c1 484.3; ΔH 855.5 - 836.3 = 19.2 kJ/mol

C=CC(OC(C)=O)C(F)(F)F + OO (hydrogen peroxide) -> C=CC(O)C(F)(F)F + CC(=O)OO (peracetic acid); broken C-O in C=CC(OC(C)=O)C(F)(F)F 305.1, O-O in OO (hydrogen peroxide) 209.5; formed C-O in C=CC(O)C(F)(F)F 337.4, O-O in CC(=O)OO (peracetic acid) 191.6; ΔH 514.6 - 529.0 = -14.4 kJ/mol